## Calculated bond dissociation enthalpy by substituent (isolated molecules, 298.15 K, from a machine-learned potential, ±0.02 eV)

| substituent | molecule | product | bond dissociation enthalpy (eV) |
| --- | --- | --- | --- |
| isopropyl | CC(C)c1ccc(O)cc1 | CC(C)c1c[c]c(O)cc1 + [H] | 4.897 |
| benzyl | Oc1ccc(Cc2ccccc2)cc1 | Oc1[c]cc(Cc2ccccc2)cc1 + [H] | 4.899 |
| methylthio | CSc1ccc(O)cc1 | CSc1c[c]c(O)cc1 + [H] | 4.905 |
| vinyl | C=Cc1ccc(O)cc1 | C=Cc1c[c]c(O)cc1 + [H] | 4.970 |
| phenyl | Oc1ccc(-c2ccccc2)cc1 | Oc1[c]cc(-c2ccccc2)cc1 + [H] | 4.975 |

| substituent | molecule | product | bond dissociation enthalpy (eV) |
| --- | --- | --- | --- |
| acetamido | CCC(C)OC(=O)CNC(C)=O | CCC(C)OC(=O)[CH]NC(C)=O + [H] | 3.658 |
| chloro | CCC(C)OC(=O)CCl | CCC(C)OC(=O)[CH]Cl + [H] | 3.971 |
| cyclobutyl | CCC(C)OC(=O)CC1CCC1 | CCC(C)OC(=O)[CH]C1CCC1 + [H] | 4.046 |
| isopropyl | CCC(C)OC(=O)CC(C)C | CCC(C)OC(=O)[CH]C(C)C + [H] | 4.099 |
| H | CCC(C)OC(C)=O | [CH2]C(=O)OC(C)CC + [H] | 4.271 |

| substituent | molecule | product | bond dissociation enthalpy (eV) |
| --- | --- | --- | --- |
| vinyl | C=Cc1ccc(C(=O)O)o1 | C=Cc1[c]cc(C(=O)O)o1 + [H] | 5.215 |
| H | 2-carboxyfuran (O=C(O)c1ccco1) | O=C(O)c1c[c]co1 + [H] | 5.219 |
| benzyl | O=C(O)c1ccc(Cc2ccccc2)o1 | O=C(O)c1c[c]c(Cc2ccccc2)o1 + [H] | 5.235 |
| ethynyl | C#Cc1ccc(C(=O)O)o1 | C#Cc1[c]cc(C(=O)O)o1 + [H] | 5.245 |
| bromo | O=C(O)c1ccc(Br)o1 | O=C(O)c1c[c]c(Br)o1 + [H] | 5.270 |